Conformers of CC[C@H](N)CS (computed, isolated molecules, atoms numbered as in the SMILES, hydrogens last, ±0.4 kJ/mol)

{"conformer": "1", "shape": "C1-C2-C3-N4 -64°; C2-C3-N4-H13 174°; C2-C3-C5-S6 -179°; C3-C5-S6-H17 -81°", "delta_e_kj_per_mol": 0.00}
{"conformer": "2", "shape": "C1-C2-C3-N4 -177°; C2-C3-N4-H13 170°; C2-C3-C5-S6 178°; C3-C5-S6-H17 -77°", "delta_e_kj_per_mol": 1.21}
{"conformer": "3", "shape": "C1-C2-C3-N4 62°; C2-C3-N4-H13 -179°; C2-C3-C5-S6 -175°; C3-C5-S6-H17 64°", "delta_e_kj_per_mol": 2.08}
{"conformer": "4", "shape": "C1-C2-C3-N4 -177°; C2-C3-N4-H13 174°; C2-C3-C5-S6 63°; C3-C5-S6-H17 -73°", "delta_e_kj_per_mol": 2.09}
{"conformer": "5", "shape": "C1-C2-C3-N4 -172°; C2-C3-N4-H13 -174°; C2-C3-C5-S6 -180°; C3-C5-S6-H17 68°", "delta_e_kj_per_mol": 3.13}